## Computed reaction enthalpies from bond strengths (gas phase, 298.15 K, bond dissociation enthalpies in kJ/mol, machine-learned potential, ±2 kJ/mol)

CC(=O)Nc1ccc(C(C)=O)nn1 + hydrogen bromide, Br → bromomethane, CBr + CC(=O)Nc1ccc(C=O)nn1
Broken: C-C in CC(=O)Nc1ccc(C(C)=O)nn1 373.2, Br-H in hydrogen bromide, Br 364.7
Formed: C-Br in bromomethane, CBr 293.5, C-H in CC(=O)Nc1ccc(C=O)nn1 392.2
ΔH = 737.9 - 685.7 = 52.2 kJ/mol

CC(=O)Nc1ccc(C2CC2)nn1 + water, O → CC(=O)Nc1ccc(O)nn1 + cyclopropane, C1CC1
Broken: C-C in CC(=O)Nc1ccc(C2CC2)nn1 472.4, O-H in water, O 496.4
Formed: C-O in CC(=O)Nc1ccc(O)nn1 483.2, C-H in cyclopropane, C1CC1 454.7
ΔH = 968.8 - 937.9 = 30.9 kJ/mol